Tautomeric equilibria, calculated (gas phase, 298.15 K, machine-learned potential, ±0.9 kcal/mol)

{"tautomer_a": "CN(c1ccccc1)C1CCCCC1C(N)=O", "tautomer_b": "CN(c1ccccc1)C1CCCCC1C(=N)O", "delta_h_a_to_b_kcal_per_mol": 14.3, "delta_g_a_to_b_kcal_per_mol": 14.0}
{"tautomer_a": "CN(c1ccccc1)C1CCCCC1C(N)=O", "tautomer_b": "CN(c1ccccc1)C1CCCCC1=C(N)O", "delta_h_a_to_b_kcal_per_mol": 22.4, "delta_g_a_to_b_kcal_per_mol": 22.5}
{"tautomer_a": "CN(c1ccn(CN)n1)c1ccccc1COc1c[nH]nn1", "tautomer_b": "CN(c1ccn(CN)n1)c1ccccc1COc1cnn[nH]1", "delta_h_a_to_b_kcal_per_mol": -4.3, "delta_g_a_to_b_kcal_per_mol": -3.2}
{"tautomer_a": "CN(c1ccn(CN)n1)c1ccccc1COc1c[nH]nn1", "tautomer_b": "CN(c1ccn(CN)n1)c1ccccc1COc1cn[nH]n1", "delta_h_a_to_b_kcal_per_mol": -3.5, "delta_g_a_to_b_kcal_per_mol": -3.9}
{"tautomer_a": "CN(c1cnc[nH]1)c1nnns1", "tautomer_b": "CN(c1c[nH]cn1)c1nnns1", "delta_h_a_to_b_kcal_per_mol": -3.6, "delta_g_a_to_b_kcal_per_mol": -3.6}
{"tautomer_a": "CN(c1cnn[nH]1)C1COC(C(C)(C)C)c2n[nH]cc21", "tautomer_b": "CN(c1c[nH]nn1)C1COC(C(C)(C)C)c2[nH]ncc21", "delta_h_a_to_b_kcal_per_mol": 0.8, "delta_g_a_to_b_kcal_per_mol": 0.5}
{"tautomer_a": "CN(c1cnn[nH]1)C1COC(C(C)(C)C)c2n[nH]cc21", "tautomer_b": "CN(c1c[nH]nn1)C1COC(C(C)(C)C)c2n[nH]cc21", "delta_h_a_to_b_kcal_per_mol": -2.1, "delta_g_a_to_b_kcal_per_mol": -2.0}
{"tautomer_a": "CN(c1cnn[nH]1)C1COC(C(C)(C)C)c2n[nH]cc21", "tautomer_b": "CN(c1cnn[nH]1)C1COC(C(C)(C)C)c2[nH]ncc21", "delta_h_a_to_b_kcal_per_mol": 1.4, "delta_g_a_to_b_kcal_per_mol": 1.4}
{"tautomer_a": "CN(c1cnn[nH]1)C1COC(C(C)(C)C)c2n[nH]cc21", "tautomer_b": "CN(c1cn[nH]n1)C1COC(C(C)(C)C)c2[nH]ncc21", "delta_h_a_to_b_kcal_per_mol": -3.0, "delta_g_a_to_b_kcal_per_mol": -3.4}
{"tautomer_a": "CN(c1nc2c(s1)C(Br)CN2)c1ccncc1C(N)=O", "tautomer_b": "CN(C1=NC2=NCC(Br)C2S1)c1ccncc1C(N)=O", "delta_h_a_to_b_kcal_per_mol": -1.4, "delta_g_a_to_b_kcal_per_mol": -1.3}
{"tautomer_a": "CN(c1nc2c(s1)C(Br)CN2)c1ccncc1C(N)=O", "tautomer_b": "CN(C1=NC2=NCC(Br)C2S1)c1ccncc1C(=N)O", "delta_h_a_to_b_kcal_per_mol": 12.8, "delta_g_a_to_b_kcal_per_mol": 12.7}
{"tautomer_a": "CN(c1nc2c(s1)C(Br)CN2)c1ccncc1C(N)=O", "tautomer_b": "CN(c1nc2c(s1)C(Br)CN2)c1ccncc1C(=N)O", "delta_h_a_to_b_kcal_per_mol": 13.2, "delta_g_a_to_b_kcal_per_mol": 13.3}
{"tautomer_a": "CN(c1nccc(CN)n1)c1nnc[nH]1", "tautomer_b": "CN(c1nc[nH]n1)c1nccc(CN)n1", "delta_h_a_to_b_kcal_per_mol": 1.7, "delta_g_a_to_b_kcal_per_mol": 1.2}
{"tautomer_a": "CN(c1nccc(CN)n1)c1nnc[nH]1", "tautomer_b": "CN(c1nccc(CN)n1)c1ncn[nH]1", "delta_h_a_to_b_kcal_per_mol": -5.9, "delta_g_a_to_b_kcal_per_mol": -5.9}
{"tautomer_a": "CN(c1ncn[nH]1)C1COC2COCCC2C1", "tautomer_b": "CN(c1nc[nH]n1)C1COC2COCCC2C1", "delta_h_a_to_b_kcal_per_mol": 4.9, "delta_g_a_to_b_kcal_per_mol": 4.9}
{"tautomer_a": "CN(c1ncn[nH]1)C1COC2COCCC2C1", "tautomer_b": "CN(c1nnc[nH]1)C1COC2COCCC2C1", "delta_h_a_to_b_kcal_per_mol": 8.6, "delta_g_a_to_b_kcal_per_mol": 9.7}
{"tautomer_a": "CN(c1nnc(N)cc1S(C)(=O)=O)C1(O)CCCC1", "tautomer_b": "CN(c1n[nH]c(=N)cc1S(C)(=O)=O)C1(O)CCCC1", "delta_h_a_to_b_kcal_per_mol": 9.8, "delta_g_a_to_b_kcal_per_mol": 9.9}